Calculated positions (Å), relaxed positions (Å), forces (eV/Å, ±0.009) and work on the way back, half of force times distance (eV), distorted molecules. Atoms in the order of the SMILES, hydrogens last

CN(C)BCCO

19
positions, relaxed positions, forces, work
C -0.21 2.18 1.16 -0.19 2.23 1.15 1.90 2.49 0.12 0.08
N -0.43 0.88 0.71 -0.45 0.88 0.72 -1.37 -1.89 0.05 0.01
C -1.73 0.35 1.18 -1.71 0.36 1.21 2.84 -1.65 1.70 0.05
B 0.43 0.14 -0.08 0.42 0.16 -0.09 -0.09 0.51 -0.21 0.01
C 0.15 -1.31 -0.56 0.15 -1.33 -0.56 -0.55 -0.48 -1.59 0.00
C 1.27 -1.91 -1.41 1.27 -1.89 -1.42 0.37 0.55 -1.12 0.01
O 1.47 -1.17 -2.65 1.46 -1.15 -2.62 0.18 1.18 1.09 0.03
H -0.95 2.91 0.83 -0.98 2.91 0.80 -0.41 -0.11 -0.27 0.01
H -0.18 2.31 2.25 -0.17 2.29 2.24 0.00 -0.44 0.00 0.00
H 0.77 2.56 0.77 0.76 2.57 0.76 -0.90 -0.45 0.42 0.00
H -1.75 0.33 2.29 -1.72 0.34 2.30 0.13 -0.07 -0.58 0.00
H -1.90 -0.66 0.83 -1.89 -0.64 0.84 0.04 0.06 -0.10 0.00
H -2.48 0.96 0.90 -2.54 1.00 0.89 -2.48 1.95 -1.15 0.12
H 1.40 0.73 -0.42 1.42 0.73 -0.42 0.41 0.08 -0.04 0.00
H -0.79 -1.42 -1.17 -0.78 -1.38 -1.14 0.73 0.31 0.64 0.02
H 0.04 -1.97 0.26 0.01 -1.98 0.31 -0.31 -0.66 1.04 0.03
H 1.06 -2.92 -1.77 1.05 -2.91 -1.74 -0.15 0.13 0.31 0.01
H 2.21 -1.94 -0.87 2.20 -1.93 -0.85 0.00 -0.03 0.15 0.00
H 1.68 -0.24 -2.38 1.69 -0.26 -2.37 -0.31 -1.46 -0.45 0.01

Sum of the work: 0.40 eV. Energy above the relaxed shape: 0.38 eV

S/C=C/OCS

12
positions, relaxed positions, forces, work
S 0.70 2.29 2.00 0.80 2.14 2.04 -3.63 -4.08 2.65 0.18
C 0.47 0.90 0.83 0.48 0.82 0.92 -2.80 -0.66 0.57 0.04
C -1.02 0.51 0.55 -0.79 0.53 0.62 17.70 14.90 12.27 2.61
O -1.20 -0.32 -0.11 -1.25 -0.52 -0.11 -7.13 -19.19 -15.30 2.10
C -0.32 -1.28 -0.53 -0.30 -1.44 -0.59 0.71 -6.34 -0.55 0.53
S 0.75 -1.15 -2.04 0.67 -0.86 -2.00 0.79 0.91 1.68 0.13
H 1.45 2.87 1.28 1.46 2.94 1.19 3.64 3.13 -3.48 0.28
H 1.42 0.25 0.58 1.32 0.25 0.56 -2.24 1.36 0.43 0.11
H -1.60 1.17 0.89 -1.61 1.14 0.97 -5.66 4.87 2.48 0.05
H -0.87 -2.43 -0.88 -0.87 -2.32 -0.89 0.67 3.88 1.46 0.21
H 0.36 -1.66 0.34 0.41 -1.71 0.19 -0.98 1.19 -1.36 0.05
H -0.23 -0.98 -2.87 -0.31 -0.96 -2.90 -1.06 0.03 -0.85 0.06

Sum of the work: 6.35 eV. Energy above the relaxed shape: 5.94 eV

CCCC=C=CC(N)=O

20
positions, relaxed positions, forces, work
C 0.83 -2.87 -0.19 0.84 -2.89 -0.22 -3.58 -2.94 -0.10 0.01
C 0.50 -1.50 -0.30 0.56 -1.40 -0.28 2.66 6.58 0.61 0.41
C 1.48 -0.64 0.83 1.35 -0.64 0.78 -6.23 0.78 -1.77 0.45
C 1.12 0.89 0.77 1.12 0.85 0.77 5.55 -5.75 5.34 0.12
C 0.44 1.43 -0.06 0.36 1.47 -0.10 -9.41 6.78 -10.24 0.72
C -0.50 2.11 -1.02 -0.43 2.07 -0.96 7.60 -2.79 2.04 0.38
C -1.93 2.27 -0.70 -1.88 2.30 -0.73 10.59 -2.51 0.34 0.22
N -2.42 1.78 0.31 -2.39 1.80 0.43 -2.85 -4.47 12.58 0.67
O -2.51 2.82 -1.46 -2.57 2.86 -1.56 -8.33 7.57 -10.10 0.91
H 0.27 -3.36 -0.97 0.27 -3.43 -0.97 -0.45 -0.63 -0.28 0.02
H 1.77 -3.00 -0.53 1.90 -3.10 -0.38 3.63 -0.98 -0.03 0.28
H 0.47 -3.39 0.74 0.57 -3.30 0.76 1.08 0.75 -0.68 0.08
H 0.75 -0.88 -1.21 0.82 -1.01 -1.26 0.59 -1.68 0.11 0.13
H -0.51 -1.20 -0.33 -0.50 -1.21 -0.14 -1.55 0.00 1.35 0.12
H 2.45 -0.86 0.65 2.42 -0.82 0.65 2.72 -0.47 -0.47 -0.05
H 1.10 -1.05 1.73 1.10 -1.02 1.77 0.31 -0.09 1.15 0.02
H 1.61 1.51 1.47 1.62 1.45 1.52 0.61 0.58 1.01 0.01
H 0.06 2.49 -2.06 -0.06 2.45 -1.90 -2.23 -0.97 3.06 0.40
H -3.34 2.19 0.59 -3.33 2.06 0.67 1.05 -0.74 -0.51 0.03
H -1.82 1.47 1.22 -1.77 1.51 1.16 -1.78 0.99 -3.40 0.08

Sum of the work: 5.01 eV. Energy above the relaxed shape: 5.16 eV

C#CC[C@H]1CC[C@H](C=O)C1

22
positions, relaxed positions, forces, work
C -1.01 -0.68 3.38 -1.01 -0.68 3.38 0.02 0.01 -0.02 0.00
C -0.09 -0.28 2.71 -0.09 -0.28 2.71 -0.03 -0.02 0.03 0.00
C 1.02 0.21 1.89 1.02 0.21 1.89 -0.02 0.01 -0.02 0.00
C 0.73 0.15 0.39 0.73 0.15 0.39 0.00 -0.01 0.01 0.00
C 0.43 -1.25 -0.14 0.43 -1.25 -0.14 -0.01 0.02 -0.01 0.00
C -0.20 -1.01 -1.53 -0.20 -1.01 -1.53 0.08 -0.05 -0.05 0.00
C -0.76 0.44 -1.48 -0.76 0.44 -1.48 0.26 0.37 -0.04 0.00
C -0.06 1.26 -2.53 -0.06 1.26 -2.53 3.13 4.51 1.05 0.00
O 0.68 2.34 -2.29 0.62 2.24 -2.31 -3.62 -5.21 -1.15 0.38
C -0.50 0.94 -0.06 -0.50 0.94 -0.06 0.03 0.03 0.03 0.00
H -1.82 -1.03 3.97 -1.82 -1.03 3.97 0.00 0.00 0.00 0.00
H 1.91 -0.38 2.12 1.91 -0.38 2.12 0.01 -0.01 0.00 0.00
H 1.24 1.24 2.17 1.24 1.24 2.17 0.01 0.01 0.00 0.00
H 1.60 0.55 -0.13 1.60 0.55 -0.13 0.00 0.01 -0.01 0.00
H 1.31 -1.89 -0.19 1.31 -1.89 -0.19 0.00 0.00 -0.01 0.00
H -0.30 -1.73 0.52 -0.30 -1.73 0.52 -0.01 -0.01 0.01 0.00
H -0.97 -1.74 -1.76 -0.97 -1.74 -1.76 -0.02 0.01 0.00 0.00
H 0.56 -1.10 -2.31 0.56 -1.10 -2.31 -0.01 0.00 0.02 0.00
H -1.82 0.45 -1.73 -1.82 0.45 -1.73 0.00 0.02 -0.03 0.00
H -0.19 0.89 -3.56 -0.19 0.89 -3.56 0.21 0.34 0.19 0.00
H -0.33 2.02 -0.03 -0.33 2.02 -0.03 -0.01 -0.01 -0.01 0.00
H -1.34 0.70 0.59 -1.34 0.70 0.59 -0.02 -0.02 0.01 0.00

Sum of the work: 0.38 eV. Energy above the relaxed shape: 0.44 eV